**Isomers of C7H13O5P, computed (isolated molecules, 298.15 K, ±0.6 kcal/mol)**

isomer: enthalpy above the lowest of these (kcal/mol)
- COP(=O)(OC)OC/C=C/CC=O: 52.7
- CC(=O)[C@H]1CCC[C@@H]1OP(=O)(O)O: 0.0